Bond lengths and angles (calculated, gas phase, atoms numbered as in the SMILES, hydrogens last)

N/C=N\C(=O)C[C@@H]1CO1:

| bond | length (Å) |
| --- | --- |
| N1-C2 | 1.335 |
| C2=N3 | 1.301 |
| N3-C4 | 1.386 |
| C4=O5 | 1.229 |
| C4-C6 | 1.508 |
| C6-C7 | 1.497 |
| C7-C8 | 1.458 |
| C8-O9 | 1.432 |
| O9-C7 | 1.430 |

| angle | value (degrees) |
| --- | --- |
| N1-C2-N3 | 128.5 |
| C2-N3-C4 | 118.3 |
| N3-C4-O5 | 126.1 |
| N3-C4-C6 | 112.9 |
| O5-C4-C6 | 121.0 |
| C4-C6-C7 | 112.8 |
| C6-C7-C8 | 121.2 |
| C6-C7-O9 | 115.3 |
| C8-C7-O9 | 59.5 |
| C7-C8-O9 | 59.3 |
| C8-O9-C7 | 61.2 |

N/C=N/C(=O)CCF:

| bond | length (Å) |
| --- | --- |
| N1-C2 | 1.337 |
| C2=N3 | 1.289 |
| N3-C4 | 1.407 |
| C4=O5 | 1.217 |
| C4-C6 | 1.504 |
| C6-C7 | 1.508 |
| C7-F8 | 1.391 |

| angle | value (degrees) |
| --- | --- |
| N1-C2-N3 | 121.7 |
| C2-N3-C4 | 113.8 |
| N3-C4-O5 | 125.4 |
| N3-C4-C6 | 112.7 |
| O5-C4-C6 | 121.9 |
| C4-C6-C7 | 112.0 |
| C6-C7-F8 | 108.8 |